Reaction enthalpies from bond strengths (computed, isolated molecules, 298.15 K, bond dissociation enthalpies in kJ/mol, ±2 kJ/mol)

COC=CC=CSC + hydrogen, [H][H] -> CSC=CC=CO + methane, C: ΔH -93 kJ/mol
  broken: O-C in COC=CC=CSC 213, H-H in hydrogen, [H][H] 435
  formed: O-H in CSC=CC=CO 303, C-H in methane, C 438

CC(=O)c1cocc1C#N + hydrogen, [H][H] -> hydrogen cyanide, C#N + CC(=O)c1ccoc1: ΔH -15 kJ/mol
  broken: C-C in CC(=O)c1cocc1C#N 583, H-H in hydrogen, [H][H] 435
  formed: C-H in hydrogen cyanide, C#N 528, C-H in CC(=O)c1ccoc1 505